Computed positions (Å) and forces (eV/Å, ±0.009), one bond to hydrogen stretched or pressed. Atoms in the order of the SMILES, hydrogens last

| molecule | bond | relaxed length (Å) | length (Å) | force on H, away from its neighbour (eV/Å) | energy above the relaxed shape (eV) |
| --- | --- | --- | --- | --- | --- |
| C=C[C@H](N/C=C/O)OC(C)=O | C10–H22 | 1.088 | 1.415 | -4.563 | 1.004 |
| N#CCCSSCC1CCC1 | C3–H13 | 1.090 | 1.200 | -2.639 | 0.161 |

**C=C[C@H](N/C=C/O)OC(C)=O**

atom x y z Fx Fy Fz
C1 1.438 2.249 -2.183 0.020 0.007 0.023
C2 0.678 1.220 -1.821 -0.001 -0.004 -0.011
C3 0.824 0.556 -0.489 0.013 0.030 0.003
N4 0.945 -0.856 -0.611 -0.011 -0.022 -0.003
C5 1.134 -1.555 0.602 -0.002 -0.011 0.016
C6 0.340 -2.544 1.015 0.011 0.010 0.001
O7 0.550 -3.325 2.118 0.013 0.006 0.001
O8 -0.259 0.978 0.419 -0.008 0.027 -0.028
C9 -1.493 0.532 0.154 0.171 -0.119 0.369
C10 -2.459 0.955 1.220 0.985 -1.640 3.151
O11 -1.783 -0.131 -0.815 -0.092 -0.002 -0.035
H12 1.325 2.720 -3.148 -0.004 0.001 -0.011
H13 2.196 2.648 -1.521 -0.012 -0.004 -0.013
H14 -0.082 0.822 -2.479 -0.002 0.001 -0.002
H15 1.698 0.944 0.032 -0.012 0.000 0.000
H16 0.175 -1.232 -1.146 0.004 -0.003 -0.006
H17 2.007 -1.261 1.174 0.003 0.000 -0.003
H18 -0.549 -2.837 0.476 -0.004 0.002 -0.002
H19 1.369 -3.054 2.541 -0.019 -0.005 -0.007
H20 -2.408 2.032 1.361 0.085 -0.096 0.275
H21 -3.462 0.656 0.937 0.022 -0.154 0.229
H22 -2.098 0.340 2.442 -1.161 1.973 -3.947

**N#CCCSSCC1CCC1**

atom x y z Fx Fy Fz
N1 -1.621 -2.666 -3.302 -0.042 -0.022 -0.014
C2 -0.589 -2.346 -2.890 0.102 0.112 0.032
C3 0.698 -1.945 -2.323 0.311 2.257 -0.495
C4 0.718 -2.154 -0.812 -0.016 0.097 -0.059
S5 2.273 -1.595 -0.066 0.019 0.010 0.017
S6 2.310 0.394 -0.483 0.015 0.006 0.008
C7 1.519 1.151 0.968 0.009 -0.017 -0.007
C8 0.066 0.792 1.144 -0.009 0.009 0.029
C9 -0.946 1.189 0.048 -0.018 -0.023 -0.009
C10 -1.958 1.518 1.169 0.025 -0.011 -0.002
C11 -0.769 1.623 2.149 -0.005 -0.001 -0.005
H12 1.494 -2.518 -2.797 0.008 0.095 -0.017
H13 0.881 -0.785 -2.571 -0.401 -2.550 0.551
H14 -0.122 -1.647 -0.344 0.003 -0.009 0.002
H15 0.658 -3.216 -0.566 0.006 0.010 -0.024
H16 1.628 2.223 0.782 -0.004 0.005 -0.001
H17 2.107 0.897 1.850 -0.002 0.004 0.000
H18 -0.025 -0.269 1.384 -0.004 -0.004 -0.005
H19 -0.616 2.092 -0.468 0.000 0.005 0.001
H20 -1.228 0.444 -0.695 0.011 0.014 0.012
H21 -2.590 2.392 1.041 -0.008 0.011 0.002
H22 -2.583 0.657 1.399 0.002 0.004 -0.002
H23 -0.394 2.646 2.206 -0.004 -0.006 0.001
H24 -0.893 1.230 3.156 0.003 0.003 -0.010